## Geometry and vibrations, calculated (isolated molecules, Å, at the energy minimum)

### CN(C)[C@@H]1C(=O)OC[C@@H]1B(O)O, C6H12BNO4

24
CN(C)[C@@H]1C(=O)OC[C@@H]1B(O)O C6H12BNO4
C 1.363 0.860 0.746
H 2.007 -1.099 2.353
O -1.724 0.557 1.692
C -1.217 -0.082 -0.758
H -1.408 0.972 -2.677
H 0.654 1.624 0.432
H -3.618 1.715 0.737
H 1.101 -2.376 1.533
B -2.061 0.625 0.385
H -0.860 0.096 1.760
O 0.482 0.233 -2.393
H 2.463 -1.594 0.707
H -0.199 -1.928 -0.217
H -0.422 1.840 -1.495
C -0.704 0.853 -1.860
N 0.686 -0.428 0.889
H -1.888 -0.795 -1.246
C 0.946 -0.731 -1.571
C 0.029 -0.873 -0.351
O 1.961 -1.330 -1.787
H 1.759 1.154 1.716
H 2.191 0.822 0.030
C 1.625 -1.432 1.390
O -3.168 1.317 -0.012

Frequencies (harmonic, cm-1): 59, 76, 123, 149, 161, 183, 224, 250, 268, 288, 324, 364, 427, 433, 479, 551, 570, 633, 678, 706, 723, 824, 865, 908, 945, 976, 1017, 1033, 1050, 1063, 1070, 1126, 1147, 1175, 1190, 1204, 1212, 1231, 1275, 1290, 1300, 1327, 1388, 1409, 1418, 1447, 1455, 1478, 1492, 1506, 1516, 1529, 1542, 1828, 2996, 3018, 3038, 3069, 3098, 3099, 3102, 3130, 3136, 3144, 3412, 3849
Zero-point energy: 520 kJ/mol
Entropy at 298.15 K (vibrations below 60 cm^-1 counted as 60): 445.9 J/(mol K)
Rotational constants (GHz): 1.357, 0.813, 0.588

### CN(C)[C@@H]1C(=O)OC[C@H]1C(=O)O, C7H11NO4

23
CN(C)[C@@H]1C(=O)OC[C@H]1C(=O)O C7H11NO4
O 2.464 -0.167 0.841
H -0.374 -3.185 0.362
O -1.416 2.141 -0.227
H 1.796 -0.777 0.452
H -0.045 2.813 1.183
O 2.576 2.024 1.229
C 2.006 1.088 0.741
H -0.472 -2.082 1.737
H 0.971 1.078 -1.105
H -1.275 -1.364 -1.792
C -0.215 -1.397 -1.528
H 0.315 -0.641 -2.105
H -0.372 0.134 1.443
O -2.646 0.272 -0.391
C -1.608 0.807 -0.129
C 0.724 1.203 -0.048
H 0.254 3.304 -0.495
C -0.061 2.488 0.144
H -1.794 -2.136 0.548
C -0.312 0.157 0.350
H 0.191 -2.368 -1.799
N 0.002 -1.188 -0.096
C -0.711 -2.202 0.682

Frequencies (harmonic, cm-1): 68, 88, 109, 156, 170, 200, 218, 232, 251, 306, 350, 409, 431, 451, 530, 559, 641, 686, 713, 738, 866, 889, 913, 937, 1008, 1049, 1066, 1081, 1114, 1125, 1157, 1172, 1205, 1211, 1224, 1251, 1261, 1321, 1334, 1365, 1402, 1418, 1447, 1470, 1481, 1493, 1508, 1517, 1532, 1533, 1838, 1845, 3020, 3023, 3027, 3060, 3086, 3102, 3109, 3132, 3136, 3167, 3368
Zero-point energy: 494 kJ/mol
Entropy at 298.15 K (vibrations below 60 cm^-1 counted as 60): 438.7 J/(mol K)
Rotational constants (GHz): 1.260, 0.873, 0.587

### CN(C)[C@@H]1C(=O)OC[C@@H]1CO, C7H13NO3

24
CN(C)[C@@H]1C(=O)OC[C@@H]1CO C7H13NO3
C -0.635 -1.084 -1.278
H 3.068 1.081 0.003
H -0.734 -0.494 -2.198
C 0.185 1.601 -1.015
N -1.068 -0.346 -0.094
C 2.136 0.608 -0.294
H -2.594 0.746 -1.113
H -0.657 -1.096 1.889
O 1.508 1.466 -1.261
H 0.402 -1.397 -1.177
O -0.539 2.232 -1.731
H 2.120 -1.007 2.111
C -2.461 0.069 -0.263
H 1.196 -1.713 0.791
H 1.350 1.209 1.609
H -3.071 -0.819 -0.419
C 1.197 -0.915 1.539
C 1.144 0.445 0.858
H -1.248 -1.977 -1.376
H -0.782 1.446 0.885
H 2.364 -0.341 -0.782
O 0.131 -1.081 2.448
H -2.803 0.569 0.641
C -0.209 0.797 0.227

Frequencies (harmonic, cm-1): 70, 111, 126, 150, 184, 202, 234, 253, 272, 344, 378, 417, 430, 480, 581, 622, 658, 690, 721, 841, 905, 922, 942, 1025, 1044, 1063, 1084, 1100, 1114, 1125, 1176, 1196, 1200, 1208, 1233, 1259, 1281, 1304, 1329, 1369, 1394, 1408, 1417, 1446, 1448, 1477, 1492, 1505, 1514, 1520, 1531, 1540, 1832, 2989, 3010, 3020, 3053, 3066, 3093, 3093, 3096, 3110, 3127, 3130, 3140, 3714
Zero-point energy: 543 kJ/mol
Entropy at 298.15 K (vibrations below 60 cm^-1 counted as 60): 426.1 J/(mol K)
Rotational constants (GHz): 1.406, 1.107, 0.762